**Calculated interaction energies of CO[SiH2][SiH3] and S (hydrogen sulfide), Si···S (gas phase, molecules kept rigid in the shapes that they have in contact, zero with the same shapes far apart, ±0.4 kJ/mol)**

distance (Å)	energy (kJ/mol)
3.98	-5.8
4.18	-11.7
4.38	-13.0
4.58	-12.3
4.78	-10.7
5.08	-8.1
5.38	-5.9
5.88	-3.5
6.38	-2.1
7.38	-0.9
8.38	-0.4
10.38	-0.1